Distorted molecules, calculated positions (Å), relaxed positions (Å), forces (eV/Å, ±0.009) and work on the way back, half of force times distance (eV). Atoms in the order of the SMILES, hydrogens last

## CP(C)/C=C\C=C\[S@](C)=O

atom  x (Å)  y (Å)  z (Å)  x0 (Å)  y0 (Å)  z0 (Å)  Fx (eV/Å)  Fy (eV/Å)  Fz (eV/Å)  work (eV)
C1    2.51   2.82   -0.95  2.51    2.90    -0.89   1.24       3.98       0.68       0.18
P2    1.17   2.00   -0.19  1.11    1.94    -0.18   -1.39      -2.73      0.10       0.12
C3    1.97   1.32   1.40   1.94    1.29    1.34    -0.86      -1.20      -4.13      0.15
C4    1.23   0.42   -1.31  1.23    0.47    -1.26   -2.71      0.93       3.65       0.11
C5    0.42   -0.66  -1.18  0.49    -0.64   -1.14   2.03       0.41       -1.04      0.05
C6    -0.53  -0.82  -0.11  -0.52   -0.83   -0.11   -1.93      -2.40      -0.25      0.00
C7    -1.24  -2.02  -0.01  -1.21   -1.97   0.04    0.70       6.02       2.72       0.23
S8    -2.37  -2.15  1.37   -2.36   -2.12   1.38    -0.50      0.76       0.14       0.01
C9    -3.85  -2.29  0.34   -3.83   -2.30   0.34    -0.71      0.49       2.07       -0.01
O10   -2.55  -0.82  2.04   -2.46   -0.79   2.03    0.66       -0.88      -0.60      0.02
H11   2.61   3.83   -0.27  2.68    3.78    -0.27   0.13       -2.23      -1.65      0.06
H12   3.46   2.31   -0.94  3.43    2.32    -0.93   0.22       -0.11      -0.04      0.00
H13   2.28   3.20   -1.97  2.25    3.24    -1.89   0.06       -0.41      0.64       0.02
H14   2.90   0.89   1.16   2.89    0.82    1.11    0.85       -0.70      -0.09      0.02
H15   1.26   0.65   1.79   1.29    0.57    1.83    -0.68      -0.98      0.79       0.04
H16   2.10   2.12   1.97   2.10    2.12    2.02    0.48       3.22       2.74       0.07
H17   2.00   0.51   -1.98  1.95    0.52    -2.07   1.88       -0.18      -2.26      0.05
H18   0.65   -1.47  -1.92  0.64    -1.46   -1.83   -0.73      0.42       0.92       0.05
H19   -0.76  0.01   0.57   -0.76   -0.01   0.56    0.11       -0.45      -0.32      0.01
H20   -1.00  -2.81  -0.57  -1.05   -2.86   -0.55   0.57       -3.06      -2.01      0.04
H21   -3.72  -3.14  -0.26  -3.72   -3.18   -0.28   -0.10      -1.36      -0.97      0.04
H22   -3.92  -1.39  -0.26  -3.93   -1.40   -0.26   -0.17      0.18       0.07       0.00
H23   -4.69  -2.42  1.09   -4.67   -2.41   1.01    0.85       0.27       -1.18      0.06

Sum of the work: 1.33 eV. Energy above the relaxed shape: 1.44 eV

## O=C(O)CCOCOCCCl

atom  x (Å)  y (Å)  z (Å)  x0 (Å)  y0 (Å)  z0 (Å)  Fx (eV/Å)  Fy (eV/Å)  Fz (eV/Å)  work (eV)
O1    0.14   1.93   -1.12  0.18    1.89    -1.07   -0.95      -2.02      -0.32      0.01
C2    -0.82  1.52   -1.81  -0.77   1.62    -1.76   5.34       5.66       4.22       0.52
O3    -0.97  2.11   -2.91  -0.97   2.18    -2.97   0.58       3.15       -5.59      0.28
C4    -1.92  0.82   -1.33  -1.89   0.68    -1.40   8.00       -10.67     -2.98      0.97
C5    -1.43  -0.21  -0.31  -1.51   -0.24   -0.26   -3.74      -0.06      3.03       0.23
O6    -0.54  -1.12  -0.76  -0.50   -1.11   -0.75   2.72       -1.99      -0.43      0.04
C7    -0.02  -2.17  0.20   -0.03   -2.00   0.22    1.12       7.90       0.21       0.67
O8    0.64   -1.37  1.38   0.52    -1.37   1.33    -4.08      -3.31      -1.74      0.29
C9    1.55   -0.46  1.02   1.63    -0.55   1.01    5.46       -1.11      -0.51      0.27
C10   2.10   0.14   2.38   2.11    0.10    2.28    2.23       1.66       -6.76      0.32
Cl11  1.00   1.29   2.92   0.92    1.27    2.90    -1.07      1.75       1.07       0.01
H12   -0.22  2.84   -3.11  -0.24   2.79    -3.11   -2.24      -2.78      1.24       0.09
H13   -2.06  0.18   -2.22  -2.17   0.11    -2.28   -0.99      -0.02      0.09       0.05
H14   -2.70  1.24   -1.16  -2.75   1.29    -1.12   -8.93      5.43       2.36       0.41
H15   -1.21  0.38   0.57   -1.14   0.33    0.59    1.38       0.15       0.45       0.05
H16   -2.26  -0.85  0.15   -2.38   -0.82   0.06    -0.18      0.94       -0.85      0.06
H17   -0.84  -2.61  0.61   -0.85   -2.61   0.61    -1.67      -1.83      1.16       0.01
H18   0.71   -2.58  -0.42  0.71    -2.62   -0.30   1.02       -1.39      -0.33      0.01
H19   2.49   -1.17  0.50   2.45    -1.18   0.61    -1.81      2.16       1.13       0.09
H20   1.36   0.33   0.28   1.37    0.20    0.27    -0.71      -0.26      0.25       0.01
H21   2.20   -0.62  3.00   2.27    -0.64   3.06    0.41       -3.45      3.22       0.15
H22   3.16   0.50   2.06   3.03    0.65    2.10    -1.88      0.08       1.10       0.15

Sum of the work: 4.69 eV. Energy above the relaxed shape: 4.70 eV

## CCc1cccnc1P(=O)(O)O

atom  x (Å)  y (Å)  z (Å)  x0 (Å)  y0 (Å)  z0 (Å)  Fx (eV/Å)  Fy (eV/Å)  Fz (eV/Å)  work (eV)
C1    2.48   -0.52  0.15   2.49    -0.64   0.21    -0.61      -11.33     5.03       0.83
C2    1.29   -1.47  -0.04  1.16    -1.27   -0.20   -2.86      22.79      -11.93     3.42
C3    -0.04  -0.49  0.34   -0.01   -0.57   0.42    1.01       -5.81      7.09       0.53
C4    -0.44  -0.94  1.74   -0.46   -0.93   1.69    -2.79      2.23       -2.40      0.10
C5    -1.59  -0.22  2.25   -1.51   -0.25   2.28    3.32       -0.68      -2.39      0.11
C6    -2.09  0.90   1.48   -2.11   0.80    1.58    -3.75      -6.09      14.13      1.05
N7    -1.65  1.15   0.43   -1.70   1.16    0.36    -9.15      13.16      -3.03      0.40
C8    -0.87  0.50   -0.05  -0.68   0.49    -0.20   17.30      -8.01      -13.77     2.72
P9    -0.09  1.18   -1.83  -0.24   1.13    -1.84   -19.83     -1.36      4.96       1.50
O10   1.14   1.15   -2.28  1.18    1.37    -2.08   16.16      1.98       -4.05      0.14
O11   -0.76  0.05   -2.83  -0.85   0.06    -2.85   0.65       0.02       -1.10      -0.02
O12   -1.25  2.43   -1.91  -1.20   2.37    -1.94   3.47       -0.96      -1.77      0.14
H13   3.31   -1.12  -0.22  3.32    -1.19   -0.22   0.60       -0.57      0.34       0.02
H14   2.67   0.23   -0.37  2.53    0.39    -0.14   0.02       7.79       -3.74      0.19
H15   2.45   -0.75  1.22   2.60    -0.64   1.30    1.38       2.27       0.49       0.25
H16   0.93   -1.42  -1.26  1.08    -1.26   -1.29   1.64       -0.74      2.49       0.03
H17   1.18   -2.27  0.15   1.14    -2.32   0.11    -1.91      -17.33     5.44       0.36
H18   -0.11  -1.88  2.18   0.02    -1.74   2.21    0.37       0.36       0.20       0.05
H19   -1.94  -0.49  3.20   -1.87   -0.51   3.26    -0.90      -0.10      1.28       0.01
H20   -2.84  1.27   2.08   -2.93   1.36    2.00    -1.89      2.28       -0.05      0.19
H21   -0.05  -0.12  -3.54  -0.20   -0.17   -3.52   -1.66      0.29       1.59       0.13
H22   -1.81  2.32   -1.17  -1.77   2.37    -1.15   -0.59      -0.18      1.18       0.00

Sum of the work: 12.14 eV. Energy above the relaxed shape: 11.74 eV